Calculated positions (Å), relaxed molecules. Atoms in the order of the SMILES, hydrogens last

C#CC/C=C\SC

atom x y z
C1 -2.34 2.42 -1.87
C2 -1.49 1.58 -1.71
C3 -0.48 0.55 -1.51
C4 -0.87 -0.42 -0.43
C5 -0.01 -0.98 0.43
S6 1.72 -0.72 0.40
C7 2.09 -1.02 2.14
H8 -3.08 3.17 -2.01
H9 -0.32 0.01 -2.45
H10 0.48 1.01 -1.25
H11 -1.91 -0.70 -0.36
H12 -0.36 -1.68 1.18
H13 1.76 -2.01 2.44
H14 3.17 -0.96 2.24
H15 1.64 -0.26 2.77

C[S@@](=O)[C@@H]1N[C@@H]1Cc1ccccc1

atom x y z
C1 1.78 -3.02 -1.74
S2 1.35 -1.38 -1.14
O3 1.26 -0.52 -2.34
C4 -0.34 -1.81 -0.70
N5 -1.35 -1.73 -1.75
C6 -1.40 -0.78 -0.62
C7 -1.15 0.70 -0.81
C8 -0.59 1.32 0.44
C9 -1.40 1.53 1.56
C10 -0.87 2.06 2.73
C11 0.48 2.39 2.79
C12 1.29 2.19 1.68
C13 0.76 1.66 0.52
H14 2.78 -2.95 -2.14
H15 1.07 -3.30 -2.52
H16 1.75 -3.73 -0.91
H17 -0.38 -2.68 -0.06
H18 -0.91 -1.24 -2.54
H19 -2.20 -1.02 0.07
H20 -0.47 0.86 -1.64
H21 -2.11 1.16 -1.06
H22 -2.46 1.29 1.51
H23 -1.51 2.23 3.59
H24 0.89 2.81 3.70
H25 2.34 2.45 1.73
H26 1.39 1.51 -0.35